Computed isomers (isolated molecules, 298.15 K)

C7H15BO3S (±2 kJ/mol)

isomer: enthalpy above the lowest of these (kJ/mol)
CC(C)(C)COC(=S)CB(O)O: 0.0
OCC[C@@H]1CCSC[C@@H]1B(O)O: 7.9

C12H11ClO2 (±1 kJ/mol)

O=C(O)/C=C/[C@@H]1C[C@H]1c1ccc(Cl)cc1: 0.0
O=C(O)/C=C/[C@@H]1C[C@@H]1c1ccc(Cl)cc1: 1.6
O=C(O)/C=C\[C@@H]1C[C@H]1c1ccc(Cl)cc1: 2.5
O=C(O)/C=C\[C@@H]1C[C@@H]1c1ccc(Cl)cc1: 5.8

C16H12N2 (±3 kJ/mol)

C=C(/C=C/c1ccc(C#N)cc1)c1ccncc1: 0.0
C=C(/C=C/c1ccncc1)c1ccc(C#N)cc1: 0.5
N#Cc1ccc(CC#Cc2ccc(N)cc2)cc1: 36.4
N#Cc1ccc(C2=C[C@@H](c3ccncc3)C2)cc1: 39.4
N#Cc1ccc([C@@H]2C=C(c3ccncc3)C2)cc1: 40.4

C7H15NO4 (±0.9 kJ/mol)

CN(C)C[C@@H](O)[C@H](O)CC(=O)O: 0.0
CN(C)C[C@@H](O)[C@@H](O)CC(=O)O: 5.7